# Geometry (computed, gas phase, Å, at the energy minimum)

28
C10H14ClNO2
H 1.719 -0.743 0.984
H 2.173 0.054 -3.611
H -2.907 -0.702 0.481
C 1.719 0.060 -1.502
O -0.344 -0.602 2.604
H 0.595 2.727 0.237
H 2.010 -0.973 -1.360
H 0.751 3.758 -2.021
C 1.458 1.957 -2.937
C 0.919 2.139 -0.609
C -0.861 -1.322 0.334
C 1.816 0.627 -2.769
H 1.197 0.766 2.756
H -1.175 -1.087 2.747
Cl 1.578 2.680 -4.507
H -2.202 -3.091 2.003
H -0.265 -2.225 0.495
O 1.549 1.093 1.920
C 1.114 0.171 0.940
C 1.265 0.802 -0.416
H -0.951 0.683 1.100
C 1.013 2.722 -1.866
H -2.698 -2.312 -0.195
C -0.335 -0.217 1.237
H -0.732 -1.025 -0.708
H -3.530 -2.171 2.157
N -2.544 -2.141 1.936
C -2.334 -1.625 0.574
SMILES: NCC[C@@H](O)[C@H](O)c1ccc(Cl)cc1

25
C8H13NO3
C 2.183 0.704 0.323
H 1.742 -1.199 -2.015
O -2.171 0.536 -0.508
C -1.389 -0.501 -0.092
C 0.500 0.201 -1.603
C -1.750 -0.892 1.155
H -1.307 -1.698 1.712
N 1.700 -0.259 1.323
H 0.248 1.602 0.019
H 1.469 2.029 -1.162
H -0.807 -1.442 -1.902
C -0.333 -0.963 -1.042
H 2.944 0.208 -0.280
C 1.066 1.196 -0.583
O 1.531 -0.343 -2.405
H 2.455 -0.547 1.931
H 0.937 -1.516 0.305
H -3.739 1.602 0.325
C -3.044 0.803 0.504
O 0.486 -1.949 -0.456
H 0.995 0.173 1.909
H 2.654 1.573 0.791
H -0.155 0.769 -2.265
H -3.382 -0.050 2.470
C -2.834 -0.036 1.545
SMILES: NCC[C@@H](O)[C@@H](O)c1ccco1

28
C10H13NO4
O -2.042 0.270 -1.597
O -0.649 2.528 -2.069
O 0.337 4.186 -0.080
H -0.349 3.403 -1.797
H 2.688 -2.573 0.072
C 1.651 -2.267 0.124
H 2.093 -4.328 1.619
C -0.054 3.327 0.677
C 1.174 -1.282 -0.728
N 1.285 -3.826 1.949
C -0.156 -0.867 -0.679
H 1.850 -0.837 -1.449
H -0.248 0.070 -2.593
C -0.095 1.606 -1.145
C -0.628 0.241 -1.579
H -2.278 1.072 -2.074
H 0.997 1.596 -1.228
C -1.004 -1.476 0.241
H 0.583 -4.459 2.295
C -0.488 1.947 0.285
H -1.573 1.892 0.395
H -2.042 -1.177 0.278
H 0.116 4.452 2.152
O -0.156 3.538 1.998
C -0.535 -2.466 1.094
C 0.798 -2.873 1.049
H -0.062 1.233 0.989
H -1.210 -2.930 1.802
SMILES: Nc1ccc([C@@H](O)[C@@H](O)CC(=O)O)cc1

28
C10H13F2NO2
C 1.850 1.016 -0.064
C -0.183 -1.309 0.955
C 0.816 1.019 1.065
C -2.519 -1.651 0.425
C -0.338 0.076 0.867
C -2.680 -0.268 0.339
H 0.964 0.468 2.929
H -1.115 -3.232 0.801
H 0.595 2.094 -1.445
F 1.647 1.459 -3.714
O 1.577 0.714 2.233
O 2.567 -0.205 -0.095
H -1.748 1.648 0.496
C -1.256 -2.160 0.738
H 2.539 1.842 0.137
C 2.257 1.333 -2.503
C -1.602 0.577 0.562
F 2.987 2.469 -2.313
H 0.786 -1.725 1.186
H 0.594 0.336 -1.655
N -3.581 -2.511 0.146
H -3.506 -3.419 0.571
C 1.218 1.199 -1.425
H 2.949 0.497 -2.553
H -4.492 -2.109 0.288
H -3.652 0.145 0.099
H 0.420 2.038 1.135
H 2.906 -0.339 0.796
SMILES: Nc1ccc([C@@H](O)[C@@H](O)CC(F)F)cc1

28
C10H13F2NO2
O 0.960 2.481 0.898
H -1.727 -0.235 -0.503
C 2.246 -1.299 -0.648
F -4.078 0.257 -1.451
C 1.645 -0.076 -0.397
C 0.040 1.388 0.880
C 0.424 -1.042 1.421
C 0.722 0.071 0.640
H -2.655 0.780 0.618
H -3.446 2.144 -1.353
H -0.770 3.614 0.242
C -2.095 0.774 -0.317
C -3.040 1.138 -1.428
H 0.776 -3.126 1.796
H -0.284 -0.949 2.234
C -0.945 1.754 -0.224
H -0.510 1.350 1.827
H 1.642 2.290 1.545
C 1.017 -2.274 1.174
N 2.583 -3.632 -0.083
H 2.966 -1.394 -1.451
H -0.393 1.766 -1.170
O -1.505 3.031 0.031
H 2.079 -4.438 0.245
H 2.919 -3.765 -1.022
C 1.935 -2.417 0.132
F -2.408 1.031 -2.631
H 1.901 0.780 -1.007
SMILES: Nc1ccc([C@@H](O)[C@H](O)CC(F)F)cc1

28
C10H14ClNO2
H 0.208 1.941 0.978
H 0.872 0.560 -1.365
H 1.942 1.336 2.620
H 0.600 -2.727 2.530
H -2.400 1.882 0.614
O -1.985 1.675 -0.226
C 1.404 -0.741 2.680
Cl 1.109 -1.291 -3.553
C 0.059 0.749 -2.066
H -0.986 -1.090 -1.708
C -0.588 -0.040 0.819
H -2.607 1.100 -2.293
N 2.352 -1.075 3.650
H -1.138 -2.113 0.905
H -0.163 1.819 -2.039
H 1.326 1.025 -3.795
O -2.261 0.235 -2.535
C -0.460 -1.352 1.272
C 0.291 0.918 1.317
C -1.185 -0.020 -1.645
C 0.521 -1.704 2.187
H -2.523 -0.312 -0.034
H 3.151 -0.465 3.673
H 2.633 -2.041 3.636
C 0.504 0.396 -3.468
C -1.630 0.293 -0.218
C 1.273 0.576 2.238
H -0.318 0.464 -4.173
SMILES: Nc1ccc([C@@H](O)[C@@H](O)CCCl)cc1